Calculated bond strengths (isolated molecules, 298.15 K, from a machine-learned potential, ±0.02 eV)

CN(C)c1cc(S)[nH]n1:

bond,radicals formed,bond dissociation enthalpy (eV)
C-N,methyl radical ([CH3]) + C[N]c1cc(S)[nH]n1,3.106
C-N,C[N]C + Sc1c[c]n[nH]1,4.404
C-S,CN(C)c1c[c][nH]n1 + sulfanyl radical ([SH]),4.079
C-H,[CH2]N(C)c1cc(S)[nH]n1 + hydrogen atom ([H]),3.966
C-H,CN(C)c1[c]c(S)[nH]n1 + hydrogen atom ([H]),5.225
S-H,CN(C)c1cc([S])[nH]n1 + hydrogen atom ([H]),3.233
N-H,CN(C)C1=N[N]C(S)=C1 + hydrogen atom ([H]),3.738

COC(=O)c1cc(Br)[nH]n1:

bond,radicals formed,bond dissociation enthalpy (eV)
C-O,methyl radical ([CH3]) + [O]C(=O)c1cc(Br)[nH]n1,3.839
C-O,methoxy radical (C[O]) + O=[C]c1cc(Br)[nH]n1,4.338
C-C,CO[C]=O + Brc1c[c]n[nH]1,4.780
C-Br,COC(=O)c1c[c][nH]n1 + bromine atom ([Br]),3.724
C-H,[CH2]OC(=O)c1cc(Br)[nH]n1 + hydrogen atom ([H]),4.305
C-H,COC(=O)c1[c]c(Br)[nH]n1 + hydrogen atom ([H]),5.338
N-H,COC(=O)C1=N[N]C(Br)=C1 + hydrogen atom ([H]),4.582

COC(=O)c1cc(C(=O)O)[nH]n1:

bond,radicals formed,bond dissociation enthalpy (eV)
C-O,methyl radical ([CH3]) + [O]C(=O)c1cc(C(=O)O)[nH]n1,3.848
C-O,methoxy radical (C[O]) + O=[C]c1cc(C(=O)O)[nH]n1,4.351
C-C,CO[C]=O + O=C(O)c1c[c]n[nH]1,4.809
C-C,COC(=O)c1c[c][nH]n1 + O=[C]O,4.938
C-O,COC(=O)c1cc([C]=O)[nH]n1 + hydroxyl radical ([OH]),4.808
C-H,[CH2]OC(=O)c1cc(C(=O)O)[nH]n1 + hydrogen atom ([H]),4.308
C-H,COC(=O)c1[c]c(C(=O)O)[nH]n1 + hydrogen atom ([H]),5.333
O-H,COC(=O)c1cc(C([O])=O)[nH]n1 + hydrogen atom ([H]),4.881
N-H,COC(=O)C1=N[N]C(C(=O)O)=C1 + hydrogen atom ([H]),4.994

COC(=O)c1cc(C(C)(C)C)n[nH]1:

bond,radicals formed,bond dissociation enthalpy (eV)
C-O,methyl radical ([CH3]) + CC(C)(C)c1cc(C([O])=O)[nH]n1,3.906
C-O,methoxy radical (C[O]) + CC(C)(C)c1cc([C]=O)[nH]n1,4.410
C-C,CO[C]=O + CC(C)(C)c1c[c][nH]n1,4.994
C-C,COC(=O)c1c[c]n[nH]1 + tert-butyl radical (C[C](C)C),4.621
C-C,COC(=O)c1cc([C](C)C)n[nH]1 + methyl radical ([CH3]),3.370
C-H,[CH2]OC(=O)c1cc(C(C)(C)C)n[nH]1 + hydrogen atom ([H]),4.312
C-H,COC(=O)c1[c]c(C(C)(C)C)n[nH]1 + hydrogen atom ([H]),5.236
C-H,[CH2]C(C)(C)c1cc(C(=O)OC)[nH]n1 + hydrogen atom ([H]),4.451
N-H,COC(=O)C1=CC(C(C)(C)C)=N[N]1 + hydrogen atom ([H]),4.711